Bonds broken and formed (calculated, gas phase, 298.15 K, bond dissociation enthalpies in kJ/mol, from a machine-learned potential, ±3 kJ/mol)

CSc1ccc2ccc(C(N)=O)nc2c1 + CCl (chloromethane) -> C (methane) + NC(=O)c1ccc2ccc(SCCl)cc2n1: ΔH -3 kJ/mol
  broken: H-C in CSc1ccc2ccc(C(N)=O)nc2c1 396, C-Cl in CCl (chloromethane) 350
  formed: H-C in C (methane) 438, C-Cl in NC(=O)c1ccc2ccc(SCCl)cc2n1 311